Distorted molecules, computed forces (eV/Å, ±0.009) and positions (Å). Atoms in the order of the SMILES, hydrogens last

# O=C(O)C1C=CNC=C1

Energy above the relaxed shape: 0.304 eV

atom Fx Fy Fz x y z
O1 -0.002 0.018 -0.016 1.281 2.237 0.149
C2 -0.012 0.021 0.002 1.254 1.194 0.744
O3 0.007 0.006 -0.004 1.595 1.091 2.048
C4 -0.271 -0.040 -0.063 0.863 -0.159 0.170
C5 0.043 -0.011 0.055 -0.289 -0.756 0.940
C6 0.234 0.088 -0.353 -1.506 -0.894 0.400
N7 0.184 0.259 -1.367 -1.790 -0.525 -0.904
C8 2.415 -0.582 6.933 -0.747 -0.208 -1.824
C9 -1.619 -0.077 -1.639 0.519 -0.049 -1.288
H10 -0.005 -0.028 -0.010 1.821 1.984 2.337
H11 -0.002 0.002 -0.044 1.751 -0.785 0.312
H12 0.006 0.005 0.008 -0.130 -1.056 1.964
H13 -0.020 0.014 -0.034 -2.332 -1.305 0.960
H14 -0.155 -0.057 0.149 -2.634 -0.868 -1.318
H15 -0.946 0.371 -3.695 -0.976 -0.109 -2.785
H16 0.143 0.014 0.076 1.297 0.214 -1.989

# N#Cc1ccc(C(=O)C(=O)[C@H]2CO2)cc1

Energy above the relaxed shape: 11.298 eV

atom Fx Fy Fz x y z
N1 5.830 -9.709 -1.415 -3.573 4.491 0.431
C2 -7.746 12.766 0.979 -2.868 3.333 0.254
C3 1.905 -2.001 5.821 -2.094 2.254 0.035
C4 -1.649 -15.200 -27.354 -1.396 1.898 1.351
C5 -2.540 5.192 7.072 -0.519 0.665 0.907
C6 2.426 -2.412 3.104 -0.604 0.007 -0.233
C7 -7.573 -0.367 -13.229 0.309 -1.146 -0.171
O8 1.843 1.888 5.532 0.149 -1.832 -1.383
C9 3.303 -1.011 4.128 1.066 -1.743 0.743
O10 -0.210 -0.482 0.119 0.689 -2.044 1.858
C11 5.034 0.365 5.652 2.463 -1.772 0.348
C12 -4.547 1.859 -1.614 3.099 -2.125 -0.853
O13 -1.876 -3.550 -0.893 3.113 -0.607 -0.358
C14 1.023 -3.472 -7.282 -1.571 0.301 -1.110
C15 2.123 0.800 8.671 -2.220 1.409 -1.094
H16 2.968 11.466 19.940 -1.272 2.283 2.046
H17 0.655 0.006 -0.948 -0.058 0.263 1.820
H18 -2.383 0.537 -2.953 3.180 -2.008 1.403
H19 1.373 1.505 0.290 2.374 -2.566 -1.613
H20 4.165 -1.787 0.050 3.989 -2.510 -0.699
H21 0.248 -0.466 2.073 -1.588 -0.103 -2.189
H22 -4.373 4.074 -7.745 -2.566 1.965 -1.734

# COC(=O)[C@H]1CC[C@H](C(F)F)C1

Energy above the relaxed shape: 4.858 eV

atom Fx Fy Fz x y z
C1 -1.842 -0.225 -2.643 -1.238 -3.133 -1.756
O2 1.164 3.675 -0.548 -0.978 -1.814 -1.838
C3 -13.473 17.963 -23.727 -0.025 -1.347 -0.864
O4 13.539 -19.209 22.487 0.399 -1.946 -0.184
C5 -0.980 0.633 7.116 0.208 0.104 -1.137
C6 -1.381 1.837 -3.272 -0.932 0.860 -0.327
C7 -1.848 2.485 1.464 -0.653 0.794 1.151
C8 -2.378 0.656 -2.256 0.868 0.816 1.265
C9 -2.398 3.709 2.611 1.422 2.024 1.812
F10 0.715 -0.569 -2.134 0.897 2.247 3.161
F11 -0.185 -1.638 0.339 1.089 3.217 1.132
C12 1.930 -0.680 -1.963 1.312 0.591 -0.146
H13 2.176 -1.686 -0.629 -0.384 -3.699 -1.738
H14 -2.195 -1.318 3.446 -1.650 -3.253 -0.854
H15 0.856 -0.131 0.726 -1.966 -3.375 -2.570
H16 0.142 0.647 -3.413 0.378 0.495 -2.044
H17 0.166 -0.816 1.155 -0.883 1.899 -0.790
H18 0.347 -0.358 0.628 -1.941 0.573 -0.677
H19 1.249 -2.531 -1.882 -1.170 1.716 1.806
H20 0.063 -0.031 0.403 -1.065 -0.141 1.517
H21 1.162 -2.405 2.299 1.156 0.013 1.799
H22 2.500 -0.434 0.180 2.434 2.132 1.937
H23 0.459 -0.087 0.078 2.128 -0.119 -0.181
H24 0.212 0.513 -0.466 1.698 1.516 -0.525

# S=C(NCl)Nc1ccncc1

Energy above the relaxed shape: 6.836 eV

atom Fx Fy Fz x y z
S1 -2.253 1.767 -1.139 3.070 -0.781 0.262
C2 -1.794 1.970 0.083 2.065 0.445 -0.461
N3 0.410 -2.709 2.140 2.744 1.487 -1.083
Cl4 -0.050 0.624 -1.005 2.059 2.504 -2.183
N5 11.169 -19.548 8.829 0.627 0.799 -0.493
C6 -11.111 0.548 -0.786 -0.145 -0.010 0.211
C7 0.382 -0.475 -1.158 -1.607 0.416 -0.093
C8 3.084 8.190 -2.737 -2.790 -0.431 0.301
N9 -5.654 -3.363 1.887 -2.559 -1.288 1.154
C10 -0.257 -9.486 6.047 -1.393 -1.668 1.296
C11 8.286 7.231 -4.804 -0.268 -1.243 0.982
H12 1.505 1.137 -1.341 3.619 0.994 -1.148
H13 -4.414 16.671 -7.519 0.484 1.516 -0.821
H14 0.372 -1.911 1.399 -1.784 1.346 -0.794
H15 -0.819 -0.477 -0.417 -3.720 0.093 0.212
H16 -0.876 2.411 -0.894 -1.219 -2.731 1.881
H17 2.021 -2.581 1.414 0.709 -1.467 1.154

# COc1ccc(CC(OC)OC)cc1

Energy above the relaxed shape: 0.431 eV

atom Fx Fy Fz x y z
C1 -0.282 -0.862 -2.340 3.765 0.982 -3.392
O2 -0.609 0.327 1.333 3.640 1.086 -2.030
C3 0.753 0.197 -0.586 2.363 0.949 -1.524
C4 -1.533 -0.679 -0.421 1.255 0.710 -2.305
C5 0.142 0.169 -2.630 -0.012 0.547 -1.640
C6 0.327 -0.101 0.364 -0.154 0.701 -0.290
C7 -1.989 0.146 0.645 -1.466 0.511 0.355
C8 0.330 -0.697 -0.266 -1.641 -0.879 0.978
O9 0.194 -0.516 0.743 -0.842 -0.920 2.124
C10 -1.432 0.759 -3.042 -0.675 -2.265 2.673
O11 -0.247 0.703 -0.048 -2.970 -1.257 1.243
C12 0.455 -1.964 0.466 -3.661 -0.344 2.110
C13 0.335 0.256 0.215 0.997 0.953 0.465
C14 -0.284 -0.059 0.696 2.233 1.091 -0.149
H15 0.362 1.052 0.241 3.409 -0.037 -3.746
H16 -0.343 0.054 0.244 4.828 1.063 -3.653
H17 0.451 -0.610 0.759 3.197 1.759 -3.984
H18 -0.022 0.227 1.245 1.303 0.571 -3.412
H19 1.080 0.185 1.007 -0.906 0.357 -2.308
H20 0.478 -0.242 -0.428 -1.681 1.238 1.167
H21 0.663 -0.205 0.286 -2.305 0.653 -0.367
H22 0.018 0.227 -0.062 -1.307 -1.667 0.286
H23 1.194 0.204 1.763 -0.058 -2.184 3.493
H24 -0.071 -0.032 0.347 -0.205 -2.872 1.884
H25 0.052 -0.091 0.210 -1.655 -2.676 2.902
H26 -0.303 1.062 -0.664 -3.847 0.593 1.665
H27 0.029 0.277 0.396 -3.056 -0.226 2.998
H28 -0.005 0.251 -0.075 -4.583 -0.858 2.378
H29 0.085 -0.043 -0.372 0.907 1.058 1.548
H30 0.172 0.006 -0.025 3.104 1.302 0.448

# C#CCCC(=O)O/N=C\CO

Energy above the relaxed shape: 10.363 eV

atom Fx Fy Fz x y z
C1 0.227 2.202 3.040 -1.430 1.096 -1.950
C2 -0.156 -4.473 -16.234 -1.461 1.584 -0.720
C3 -0.552 -8.887 6.353 -1.524 1.995 0.504
C4 -3.109 3.670 5.571 -0.209 1.554 1.132
C5 -1.591 -8.877 1.329 0.282 0.270 1.047
O6 5.399 3.785 -1.748 -0.598 -0.699 1.278
O7 -4.909 -0.138 -0.810 1.832 0.098 0.900
N8 1.018 -1.991 -0.188 2.195 -1.272 0.971
C9 -5.619 13.187 -2.342 2.016 -2.156 0.000
C10 -16.559 9.845 21.957 0.970 -1.845 -1.314
O11 0.244 0.631 0.376 -0.212 -2.569 -1.110
H12 -0.326 0.768 4.475 -1.334 0.856 -3.181
H13 1.655 2.494 -0.870 -2.335 1.139 1.005
H14 -1.800 6.284 1.573 -1.831 2.866 0.731
H15 3.650 3.429 -1.335 0.462 2.196 0.820
H16 1.194 -1.059 -2.655 -0.435 1.845 2.322
H17 2.769 -9.008 2.597 2.268 -2.971 0.332
H18 1.339 -3.279 0.367 0.671 -0.624 -1.397
H19 16.828 -7.825 -20.631 1.494 -2.049 -1.853
H20 0.299 -0.759 -0.823 -0.628 -2.084 -0.352